Bond lengths and angles (calculated, isolated molecules, atoms numbered as in the SMILES, hydrogens last)

NCc1cnc(/N=N/[C@H]2C[C@@H](F)C[C@@H]2NO)cc1CCO:

| bond | length (Å) |
| --- | --- |
| N1-C2 | 1.474 |
| C2-C3 | 1.502 |
| C3:C4 | 1.392 |
| C4:N5 | 1.333 |
| N5:C6 | 1.326 |
| C6-N7 | 1.433 |
| N7=N8 | 1.244 |
| N8-C9 | 1.461 |
| C9-C10 | 1.537 |
| C10-C11 | 1.530 |
| C11-F12 | 1.397 |
| C11-C13 | 1.516 |
| C13-C14 | 1.524 |
| C14-N15 | 1.455 |
| N15-O16 | 1.437 |
| C6:C17 | 1.391 |
| C17:C18 | 1.389 |
| C18-C19 | 1.509 |
| C19-C20 | 1.535 |
| C20-O21 | 1.407 |
| C18:C3 | 1.404 |
| C14-C9 | 1.535 |
| N1-H22 | 1.013 |
| N1-H23 | 1.013 |
| C2-H24 | 1.089 |
| C2-H25 | 1.094 |
| C4-H26 | 1.085 |
| C9-H27 | 1.092 |
| C10-H28 | 1.088 |
| C10-H29 | 1.089 |
| C11-H30 | 1.088 |
| C13-H31 | 1.093 |
| C13-H32 | 1.088 |
| C14-H33 | 1.095 |
| N15-H34 | 1.014 |
| O16-H35 | 0.962 |
| C17-H36 | 1.080 |
| C19-H37 | 1.090 |
| C19-H38 | 1.095 |
| C20-H39 | 1.090 |
| C20-H40 | 1.092 |
| O21-H41 | 0.969 |

| angle | value (degrees) |
| --- | --- |
| N1-C2-C3 | 109.1 |
| C2-C3-C4 | 117.9 |
| C2-C3-C18 | 123.8 |
| C4-C3-C18 | 118.3 |
| C3-C4-N5 | 125.1 |
| C4-N5-C6 | 115.9 |
| N5-C6-N7 | 113.1 |
| N5-C6-C17 | 124.2 |
| N7-C6-C17 | 122.7 |
| C6-N7-N8 | 113.5 |
| N7-N8-C9 | 112.1 |
| N8-C9-C10 | 111.2 |
| N8-C9-C14 | 110.9 |
| C10-C9-C14 | 104.9 |

NCc1cnc(NO)cn1:

| bond | length (Å) |
| --- | --- |
| N1-C2 | 1.458 |
| C2-C3 | 1.507 |
| C3:C4 | 1.387 |
| C4:N5 | 1.336 |
| N5:C6 | 1.324 |
| C6-N7 | 1.400 |
| N7-O8 | 1.419 |
| C6:C9 | 1.401 |
| C9:N10 | 1.324 |
| N10:C3 | 1.342 |
| N1-H11 | 1.012 |
| N1-H12 | 1.013 |
| C2-H13 | 1.090 |
| C2-H14 | 1.090 |
| C4-H15 | 1.082 |
| N7-H16 | 1.013 |
| O8-H17 | 0.960 |
| C9-H18 | 1.080 |

| angle | value (degrees) |
| --- | --- |
| N1-C2-C3 | 114.6 |
| C2-C3-C4 | 122.9 |
| C2-C3-N10 | 116.8 |
| C4-C3-N10 | 120.3 |
| C3-C4-N5 | 122.7 |
| C4-N5-C6 | 116.2 |
| N5-C6-N7 | 115.4 |
| N5-C6-C9 | 122.1 |
| N7-C6-C9 | 122.4 |
| C6-N7-O8 | 111.7 |
| C6-C9-N10 | 121.0 |
| C9-N10-C3 | 117.7 |

NCc1cncc(CCO)c1CO:

| bond | length (Å) |
| --- | --- |
| N1-C2 | 1.474 |
| C2-C3 | 1.503 |
| C3:C4 | 1.390 |
| C4:N5 | 1.332 |
| N5:C6 | 1.334 |
| C6:C7 | 1.396 |
| C7-C8 | 1.512 |
| C8-C9 | 1.518 |
| C9-O10 | 1.418 |
| C7:C11 | 1.399 |
| C11-C12 | 1.510 |
| C12-O13 | 1.416 |
| C11:C3 | 1.401 |
| N1-H14 | 1.012 |
| N1-H15 | 1.013 |
| C2-H16 | 1.093 |
| C2-H17 | 1.090 |
| C4-H18 | 1.085 |
| C6-H19 | 1.080 |
| C8-H20 | 1.094 |
| C8-H21 | 1.094 |
| C9-H22 | 1.093 |
| C9-H23 | 1.089 |
| O10-H24 | 0.959 |
| C12-H25 | 1.086 |
| C12-H26 | 1.094 |
| O13-H27 | 0.972 |

| angle | value (degrees) |
| --- | --- |
| N1-C2-C3 | 110.2 |
| C2-C3-C4 | 119.3 |
| C2-C3-C11 | 122.3 |
| C4-C3-C11 | 118.3 |
| C3-C4-N5 | 124.2 |
| C4-N5-C6 | 116.8 |
| N5-C6-C7 | 124.4 |
| C6-C7-C8 | 121.7 |
| C6-C7-C11 | 117.9 |
| C8-C7-C11 | 120.4 |
| C7-C8-C9 | 116.2 |
| C8-C9-O10 | 113.5 |
| C7-C11-C12 | 121.4 |
| C7-C11-C3 | 118.3 |

NCc1cncc(O[C@]2(C=O)CCc3cnnnc3SC2)c1:

| bond | length (Å) |
| --- | --- |
| N1-C2 | 1.459 |
| C2-C3 | 1.507 |
| C3:C4 | 1.392 |
| C4:N5 | 1.335 |
| N5:C6 | 1.332 |
| C6:C7 | 1.391 |
| C7-O8 | 1.381 |
| O8-C9 | 1.433 |
| C9-C10 | 1.527 |
| C10=O11 | 1.205 |
| C9-C12 | 1.521 |
| C12-C13 | 1.531 |
| C13-C14 | 1.507 |
| C14:C15 | 1.388 |
| C15:N16 | 1.332 |
| N16:N17 | 1.323 |
| N17:N18 | 1.313 |
| N18:C19 | 1.344 |
| C19-S20 | 1.755 |
| S20-C21 | 1.802 |
| C7:C22 | 1.386 |
| C22:C3 | 1.392 |
| C21-C9 | 1.525 |
| C19:C14 | 1.395 |
| N1-H23 | 1.012 |
| N1-H24 | 1.010 |
| C2-H25 | 1.092 |
| C2-H26 | 1.095 |
| C4-H27 | 1.084 |
| C6-H28 | 1.083 |
| C10-H29 | 1.105 |
| C12-H30 | 1.089 |
| C12-H31 | 1.091 |
| C13-H32 | 1.091 |
| C13-H33 | 1.090 |
| C15-H34 | 1.083 |
| C21-H35 | 1.089 |
| C21-H36 | 1.090 |
| C22-H37 | 1.081 |

| angle | value (degrees) |
| --- | --- |
| N1-C2-C3 | 111.0 |
| C2-C3-C4 | 120.9 |
| C2-C3-C22 | 121.2 |
| C4-C3-C22 | 117.8 |
| C3-C4-N5 | 124.2 |
| C4-N5-C6 | 117.4 |
| N5-C6-C7 | 122.7 |
| C6-C7-O8 | 118.4 |
| C6-C7-C22 | 119.5 |
| O8-C7-C22 | 122.0 |
| C7-O8-C9 | 116.6 |
| O8-C9-C10 | 107.7 |
| O8-C9-C12 | 113.0 |
| O8-C9-C21 | 104.3 |

NCc1cnccc1Cc1ccnc2c1C[C@H](C(F)F)O2:

| bond | length (Å) |
| --- | --- |
| N1-C2 | 1.466 |
| C2-C3 | 1.505 |
| C3:C4 | 1.393 |
| C4:N5 | 1.336 |
| N5:C6 | 1.332 |
| C6:C7 | 1.390 |
| C7:C8 | 1.391 |
| C8-C9 | 1.508 |
| C9-C10 | 1.507 |
| C10:C11 | 1.404 |
| C11:C12 | 1.383 |
| C12:N13 | 1.347 |
| N13:C14 | 1.309 |
| C14:C15 | 1.396 |
| C15-C16 | 1.502 |
| C16-C17 | 1.541 |
| C17-C18 | 1.514 |
| C18-F19 | 1.357 |
| C18-F20 | 1.358 |
| C17-O21 | 1.434 |
| C8:C3 | 1.403 |
| C15:C10 | 1.382 |
| O21-C14 | 1.362 |
| N1-H22 | 1.012 |
| N1-H23 | 1.012 |
| C2-H24 | 1.090 |
| C2-H25 | 1.095 |
| C4-H26 | 1.084 |
| C6-H27 | 1.083 |
| C7-H28 | 1.082 |
| C9-H29 | 1.093 |
| C9-H30 | 1.089 |
| C11-H31 | 1.081 |
| C12-H32 | 1.082 |
| C16-H33 | 1.090 |
| C16-H34 | 1.088 |
| C17-H35 | 1.088 |
| C18-H36 | 1.088 |

| angle | value (degrees) |
| --- | --- |
| N1-C2-C3 | 110.7 |
| C2-C3-C4 | 119.0 |
| C2-C3-C8 | 123.4 |
| C4-C3-C8 | 117.7 |
| C3-C4-N5 | 125.3 |
| C4-N5-C6 | 116.3 |
| N5-C6-C7 | 123.3 |
| C6-C7-C8 | 120.1 |
| C7-C8-C9 | 119.8 |
| C7-C8-C3 | 117.3 |
| C9-C8-C3 | 122.9 |
| C8-C9-C10 | 114.6 |
| C9-C10-C11 | 120.5 |
| C9-C10-C15 | 123.3 |

NCc1cnn(C(F)(F)F)c1:

| bond | length (Å) |
| --- | --- |
| N1-C2 | 1.461 |
| C2-C3 | 1.494 |
| C3:C4 | 1.416 |
| C4:N5 | 1.323 |
| N5:N6 | 1.350 |
| N6-C7 | 1.418 |
| C7-F8 | 1.328 |
| C7-F9 | 1.321 |
| C7-F10 | 1.328 |
| N6:C11 | 1.365 |
| C11:C3 | 1.371 |
| N1-H12 | 1.010 |
| N1-H13 | 1.012 |
| C2-H14 | 1.091 |
| C2-H15 | 1.095 |
| C4-H16 | 1.077 |
| C11-H17 | 1.074 |

| angle | value (degrees) |
| --- | --- |
| N1-C2-C3 | 110.0 |
| C2-C3-C4 | 128.4 |
| C2-C3-C11 | 127.1 |
| C4-C3-C11 | 104.4 |
| C3-C4-N5 | 112.4 |
| C4-N5-N6 | 103.9 |
| N5-N6-C7 | 118.8 |
| N5-N6-C11 | 113.1 |
| C7-N6-C11 | 127.7 |
| N6-C7-F8 | 108.8 |
| N6-C7-F9 | 111.2 |
| N6-C7-F10 | 111.8 |
| F8-C7-F9 | 109.0 |
| F8-C7-F10 | 108.1 |